# Deprotonation enthalpies of CC=CC(=O)CC(C)=O (calculated, gas phase, 298.15 K, ±0.02 eV)

ion formed: atom, deprotonation enthalpy (eV)
- CC=CC(=O)[CH-]C(C)=O: C, 14.822
- [CH2-]C(=O)CC(=O)C=CC: C, 15.566